Computed bonds broken and formed (isolated molecules, 298.15 K, bond dissociation enthalpies in kJ/mol, from a machine-learned potential, ±2 kJ/mol)

CC(C)CC=CCBr + S → CS + CCCC=CCBr
Broken: C-C in CC(C)CC=CCBr 371.9, S-H in S 380.5
Formed: C-S in CS 311.1, C-H in CCCC=CCBr 413.9
ΔH = 752.4 - 725.0 = 27.4 kJ/mol